Bond strengths, computed (isolated molecules, 298.15 K, ±2 kJ/mol):

**[N-]=[N+]=NC(=O)c1ccc(CN)o1**

| bond | radicals formed | bond dissociation enthalpy (kJ/mol) |
| --- | --- | --- |
| C-H | [N-]=[N+]=NC(=O)c1[c]cc(CN)o1 + [H] (hydrogen atom) | 503.9 |
| C-H | [N-]=[N+]=NC(=O)c1c[c]c(CN)o1 + [H] (hydrogen atom) | 503.2 |
| C-C | [N-]=[N+]=N[C]=O + NCc1cc[c]o1 | 465.0 |
| C-C | [N-]=[N+]=NC(=O)c1cc[c]o1 + [CH2]N | 441.9 |
| N-H | [N-]=[N+]=NC(=O)c1ccc(C[NH])o1 + [H] (hydrogen atom) | 425.2 |
| C-H | [N-]=[N+]=NC(=O)c1ccc([CH]N)o1 + [H] (hydrogen atom) | 329.5 |
| C-N | [N]=[N+]=[N-] + NCc1ccc([C]=O)o1 | 327.2 |
| C-N | [CH2]c1ccc(C(=O)N=[N+]=[N-])o1 + [NH2] (amino radical) | 291.8 |

**COc1ccc2nc(F)[nH]c2c1**

| bond | radicals formed | bond dissociation enthalpy (kJ/mol) |
| --- | --- | --- |
| C-F | COc1ccc2n[c][nH]c2c1 + [F] (fluorine atom) | 542.7 |
| C-H | COc1c[c]c2nc(F)[nH]c2c1 + [H] (hydrogen atom) | 480.1 |
| C-H | COc1[c]c2[nH]c(F)nc2cc1 + [H] (hydrogen atom) | 476.9 |
| C-H | COc1[c]cc2nc(F)[nH]c2c1 + [H] (hydrogen atom) | 472.9 |
| C-O | C[O] (methoxy radical) + Fc1nc2cc[c]cc2[nH]1 | 423.5 |
| C-H | [CH2]Oc1ccc2nc(F)[nH]c2c1 + [H] (hydrogen atom) | 407.2 |
| N-H | COc1ccc2c(c1)[N]C(F)=N2 + [H] (hydrogen atom) | 372.6 |
| C-O | [CH3] (methyl radical) + [O]c1ccc2nc(F)[nH]c2c1 | 258.6 |

**O=C(O)c1cc2cccc(C(F)(F)F)c2[nH]1**

| bond | radicals formed | bond dissociation enthalpy (kJ/mol) |
| --- | --- | --- |
| C-H | O=C(O)c1[c]c2cccc(C(F)(F)F)c2[nH]1 + [H] (hydrogen atom) | 507.0 |
| C-F | O=C(O)c1cc2cccc([C](F)F)c2[nH]1 + [F] (fluorine atom) | 492.3 |
| C-C | O=[C]O + FC(F)(F)c1cccc2c[c][nH]c12 | 478.4 |
| C-H | O=C(O)c1cc2cc[c]c(C(F)(F)F)c2[nH]1 + [H] (hydrogen atom) | 477.7 |
| C-H | O=C(O)c1cc2c[c]cc(C(F)(F)F)c2[nH]1 + [H] (hydrogen atom) | 476.5 |
| C-H | O=C(O)c1cc2[c]ccc(C(F)(F)F)c2[nH]1 + [H] (hydrogen atom) | 475.7 |
| O-H | [O]C(=O)c1cc2cccc(C(F)(F)F)c2[nH]1 + [H] (hydrogen atom) | 465.9 |
| C-C | O=C(O)c1cc2ccc[c]c2[nH]1 + F[C](F)F | 465.6 |
| C-O | O=[C]c1cc2cccc(C(F)(F)F)c2[nH]1 + [OH] (hydroxyl radical) | 459.3 |
| N-H | O=C(O)C1=Cc2cccc(C(F)(F)F)c2[N]1 + [H] (hydrogen atom) | 421.9 |

**CSCNCCl**

| bond | radicals formed | bond dissociation enthalpy (kJ/mol) |
| --- | --- | --- |
| N-H | CSC[N]CCl + [H] (hydrogen atom) | 414.5 |
| C-H | CSCN[CH]Cl + [H] (hydrogen atom) | 403.5 |
| C-H | [CH2]SCNCCl + [H] (hydrogen atom) | 394.9 |
| C-H | CS[CH]NCCl + [H] (hydrogen atom) | 381.3 |
| C-N | CSC[NH] + [CH2]Cl | 360.0 |
| C-Cl | [CH2]NCSC + [Cl] (chlorine atom) | 341.9 |
| C-N | [CH2]SC + [NH]CCl | 333.7 |
| C-S | [CH3] (methyl radical) + [S]CNCCl | 311.3 |
| C-S | C[S] + [CH2]NCCl | 283.6 |

**CN(C)c1cc(N)no1**

| bond | radicals formed | bond dissociation enthalpy (kJ/mol) |
| --- | --- | --- |
| C-H | CN(C)c1[c]c(N)no1 + [H] (hydrogen atom) | 506.9 |
| C-N | CN(C)c1c[c]no1 + [NH2] (amino radical) | 456.2 |
| C-N | C[N]C + Nc1c[c]on1 | 440.3 |
| N-H | CN(C)c1cc([NH])no1 + [H] (hydrogen atom) | 392.0 |
| C-H | [CH2]N(C)c1cc(N)no1 + [H] (hydrogen atom) | 387.1 |
| C-N | [CH3] (methyl radical) + C[N]c1cc(N)no1 | 286.3 |

**C=COC(C=CF)C(=O)OC**

| bond | radicals formed | bond dissociation enthalpy (kJ/mol) |
| --- | --- | --- |
| C-F | [CH]=CC(OC=C)C(=O)OC + [F] (fluorine atom) | 519.1 |
| C-H | C=COC([C]=CF)C(=O)OC + [H] (hydrogen atom) | 478.1 |
| C-H | C=COC(C=[C]F)C(=O)OC + [H] (hydrogen atom) | 473.8 |
| C-H | [CH]=COC(C=CF)C(=O)OC + [H] (hydrogen atom) | 472.9 |
| C-H | C=[C]OC(C=CF)C(=O)OC + [H] (hydrogen atom) | 462.6 |
| C-O | [CH]=C (vinyl radical) + COC(=O)C([O])C=CF | 429.0 |
| C-H | [CH2]OC(=O)C(C=CF)OC=C + [H] (hydrogen atom) | 418.1 |
| C-O | C=COC([C]=O)C=CF + C[O] (methoxy radical) | 417.7 |
| C-C | C=CO[CH]C(=O)OC + [CH]=CF | 392.8 |
| C-O | C=COC(C=CF)C([O])=O + [CH3] (methyl radical) | 373.6 |
| C-H | C=CO[C](C=CF)C(=O)OC + [H] (hydrogen atom) | 331.7 |
| C-C | C=CO[CH]C=CF + CO[C]=O | 310.5 |
| C-O | C=C[O] + COC(=O)[CH]C=CF | 181.5 |

**C=CC=C(C=O)C(=O)CCl**

| bond | radicals formed | bond dissociation enthalpy (kJ/mol) |
| --- | --- | --- |
| C-C | [CH]=C (vinyl radical) + [CH]=C(C=O)C(=O)CCl | 497.4 |
| C-H | [CH]=CC=C(C=O)C(=O)CCl + [H] (hydrogen atom) | 468.7 |
| C-H | C=C[C]=C(C=O)C(=O)CCl + [H] (hydrogen atom) | 432.6 |
| C-H | C=[C]C=C(C=O)C(=O)CCl + [H] (hydrogen atom) | 404.8 |
| C-C | C=CC=[C]C=O + O=[C]CCl | 402.1 |
| C-C | C=CC=[C]C(=O)CCl + [CH]=O (formyl radical) | 395.0 |
| C-H | C=CC=C([C]=O)C(=O)CCl + [H] (hydrogen atom) | 378.4 |
| C-H | C=CC=C(C=O)C(=O)[CH]Cl + [H] (hydrogen atom) | 375.0 |
| C-C | C=CC=C([C]=O)C=O + [CH2]Cl | 332.2 |
| C-Cl | [CH2]C(=O)C(C=O)=CC=C + [Cl] (chlorine atom) | 322.1 |

**N#CN1CC(C(=O)O)CC1=O**

| bond | radicals formed | bond dissociation enthalpy (kJ/mol) |
| --- | --- | --- |
| C-N | [C]#N + O=C1CC(C(=O)O)C[N]1 | 482.8 |
| O-H | N#CN1CC(C([O])=O)CC1=O + [H] (hydrogen atom) | 467.2 |
| C-O | N#CN1CC([C]=O)CC1=O + [OH] (hydroxyl radical) | 462.1 |
| C-H | N#CN1CC(C(=O)O)[CH]C1=O + [H] (hydrogen atom) | 399.3 |
| C-H | N#CN1[CH]C(C(=O)O)CC1=O + [H] (hydrogen atom) | 399.3 |
| C-H | N#CN1C[C](C(=O)O)CC1=O + [H] (hydrogen atom) | 379.9 |
| C-C | N#CN1C[CH]CC1=O + O=[C]O | 371.2 |